## Bond dissociation enthalpy by substituent, computed (isolated molecules, 298.15 K, ±2 kJ/mol)

substituent,molecule,product,bond dissociation enthalpy (kJ/mol)
methyl,CCOc1cccc(Cl)c1,CCOc1c[c]cc(Cl)c1 + [H],472
methoxycarbonyl,COC(=O)COc1cccc(Cl)c1,COC(=O)COc1c[c]cc(Cl)c1 + [H],473
nitro,O=[N+]([O-])COc1cccc(Cl)c1,O=[N+]([O-])COc1c[c]cc(Cl)c1 + [H],474
benzyl,Clc1cccc(OCCc2ccccc2)c1,Clc1c[c]cc(OCCc2ccccc2)c1 + [H],472
tert-butyl,CC(C)(C)COc1cccc(Cl)c1,CC(C)(C)COc1c[c]cc(Cl)c1 + [H],472
carboxy,O=C(O)COc1cccc(Cl)c1,O=C(O)COc1c[c]cc(Cl)c1 + [H],473
ethynyl,C#CCOc1cccc(Cl)c1,C#CCOc1c[c]cc(Cl)c1 + [H],472
carbamoyl,NC(=O)COc1cccc(Cl)c1,NC(=O)COc1c[c]cc(Cl)c1 + [H],473
mercapto,SCOc1cccc(Cl)c1,SCOc1c[c]cc(Cl)c1 + [H],472
cyano,N#CCOc1cccc(Cl)c1,N#CCOc1c[c]cc(Cl)c1 + [H],473
formyl,O=CCOc1cccc(Cl)c1,O=CCOc1c[c]cc(Cl)c1 + [H],473
methylsulfonyl,CS(=O)(=O)COc1cccc(Cl)c1,CS(=O)(=O)COc1c[c]cc(Cl)c1 + [H],473

substituent,molecule,product,bond dissociation enthalpy (kJ/mol)
chloro,N#CCCc1cccc(Cl)c1,N#CC[CH]c1cccc(Cl)c1 + [H],375
nitro,N#CCCc1cccc([N+](=O)[O-])c1,N#CC[CH]c1cccc([N+](=O)[O-])c1 + [H],377
acetyl,CC(=O)c1cccc(CCC#N)c1,CC(=O)c1cccc([CH]CC#N)c1 + [H],379
acetoxy,CC(=O)Oc1cccc(CCC#N)c1,CC(=O)Oc1cccc([CH]CC#N)c1 + [H],377
carboxy,N#CCCc1cccc(C(=O)O)c1,N#CC[CH]c1cccc(C(=O)O)c1 + [H],377
ethynyl,C#Cc1cccc(CCC#N)c1,C#Cc1cccc([CH]CC#N)c1 + [H],375
formyl,N#CCCc1cccc(C=O)c1,N#CC[CH]c1cccc(C=O)c1 + [H],376
vinyl,C=Cc1cccc(CCC#N)c1,C=Cc1cccc([CH]CC#N)c1 + [H],376
allyl,C=CCc1cccc(CCC#N)c1,C=CCc1cccc([CH]CC#N)c1 + [H],375
phenyl,N#CCCc1cccc(-c2ccccc2)c1,N#CC[CH]c1cccc(-c2ccccc2)c1 + [H],376
H,N#CCCc1ccccc1,N#CC[CH]c1ccccc1 + [H],374

substituent,molecule,product,bond dissociation enthalpy (kJ/mol)
methylsulfonyl,COCCC(CO)S(C)(=O)=O,COCC[C](CO)S(C)(=O)=O + [H],410
H,COCCCCO,COCC[CH]CO + [H],413
isopropenyl,C=C(C)C(CO)CCOC,C=C(C)[C](CO)CCOC + [H],351
hydroxy,COCCC(O)CO,COCC[C](O)CO + [H],392
carboxy,COCCC(CO)C(=O)O,COCC[C](CO)C(=O)O + [H],374
aminomethyl,COCCC(CN)CO,COCC[C](CN)CO + [H],402